Enthalpies of isomers, calculated (gas phase, 298.15 K):

**C11H12N2O2 (±1 kJ/mol)**

isomer,relative enthalpy (kJ/mol)
C=C(C)[C@H]1N[C@H]1c1ccc([N+](=O)[O-])cc1,8.2
C=C(C)[C@H]1N[C@@H]1c1ccc([N+](=O)[O-])cc1,0.0

**C9H9NO2 (±2 kJ/mol)**

isomer,relative enthalpy (kJ/mol)
O=CCNC(=O)c1ccccc1,41.8
NC(=O)C(=O)Cc1ccccc1,8.8
NCC(=O)C(=O)c1ccccc1,98.8
Cc1ccc(C(=O)C(N)=O)cc1,0.0
C=C[C@H](c1ccccc1)[N+](=O)[O-],368.4
NC(=O)[C@H](C=O)c1ccccc1,29.4

**C13H16ClN3S (±1.2 kJ/mol)**

isomer,relative enthalpy (kJ/mol)
CNNc1ccc(C#C[C@]2(C)SCC[C@H]2Cl)nc1,0.0
CNNc1ccc(C#C[C@]2(C)SCC[C@@H]2Cl)nc1,5.0

**C12H16O2S (±3 kJ/mol)**

isomer,relative enthalpy (kJ/mol)
CC(C)CC(=O)SCOc1ccccc1,12.8
Cc1ccc([C@H](CC=O)C[S@](C)=O)cc1,76.8
CS[C@H](O)CC(=O)CCc1ccccc1,0.0

**C18H27O2P (±1.3 kJ/mol)**

isomer,relative enthalpy (kJ/mol)
CCC[P@](C)[C@H]1CCCc2ccc(CC(=O)OC)c(C)c21,0.0
CCC[P@](C)[C@@H]1CCCc2ccc(CC(=O)OC)c(C)c21,1.9

**C14H22N4O3 (±1.3 kJ/mol)**

isomer,relative enthalpy (kJ/mol)
CN[C@]12CC[C@@]3(C(=O)O)O[C@](C#N)(N(C)C)C[C@@]13CCN2,64.1
CN[C@]12CC[C@]3(C(=O)O)O[C@](C#N)(N(C)C)C[C@]13CCN2,8.8
CN[C@]12CC[C@]3(C(=O)O)O[C@@](C#N)(N(C)C)C[C@]13CCN2,0.0
CN[C@]12CC[C@@]3(C(=O)O)O[C@](C#N)(N(C)C)C[C@]13CCN2,70.4